**Bonds broken and formed (computed, gas phase, 298.15 K, bond dissociation enthalpies in kJ/mol, ±2 kJ/mol)**

CC(C)(C)CC(=O)CC=O + Cl (hydrogen chloride) → CCl (chloromethane) + CC(C)CC(=O)CC=O
Broken: C-C in CC(C)(C)CC(=O)CC=O 361.4, Cl-H in Cl (hydrogen chloride) 431.1
Formed: C-Cl in CCl (chloromethane) 349.7, C-H in CC(C)CC(=O)CC=O 404.7
ΔH = 792.5 - 754.4 = 38.1 kJ/mol

C#CCNc1cccc(C=O)c1 + Cl (hydrogen chloride) → C#CCl (chloroacetylene) + CNc1cccc(C=O)c1
Broken: C-C in C#CCNc1cccc(C=O)c1 478.2, Cl-H in Cl (hydrogen chloride) 431.1
Formed: C-Cl in C#CCl (chloroacetylene) 458.6, C-H in CNc1cccc(C=O)c1 384.3
ΔH = 909.3 - 842.9 = 66.4 kJ/mol

CC(=O)OCC(=O)c1cccc(S(C)(=O)=O)c1 + Br (hydrogen bromide) → CBr (bromomethane) + CS(=O)(=O)c1cccc(C(=O)COC=O)c1
Broken: C-C in CC(=O)OCC(=O)c1cccc(S(C)(=O)=O)c1 404.1, Br-H in Br (hydrogen bromide) 364.7
Formed: C-Br in CBr (bromomethane) 293.5, C-H in CS(=O)(=O)c1cccc(C(=O)COC=O)c1 421.0
ΔH = 768.8 - 714.5 = 54.3 kJ/mol